**Calculated electron affinities of radicals (gas phase, 298.15 K, from a machine-learned potential, ±0.5 kcal/mol)**

radical: anion; electron affinity (kcal/mol)
- [C]#CCC(O)CCC: [C-]#CCC(O)CCC; 74.4
- C#CCC([O])CCC: C#CCC([O-])CCC; 52.7